Geometry and vibrations (calculated, gas phase, Å, at the energy minimum)

C[Si](C)(C)[C@]12CCSCN[C@@H]1CC[C@H](/N=C/c1cccnc1)C2, C18H29N3SSi

Frequencies (harmonic, cm-1): 21, 36, 39, 86, 91, 99, 104, 123, 148, 157, 167, 179, 199, 213, 230, 232, 244, 247, 260, 274, 278, 289, 294, 308, 316, 341, 370, 382, 400, 418, 456, 466, 489, 513, 535, 538, 556, 623, 654, 655, 668, 679, 681, 689, 694, 717, 721, 765, 774, 782, 811, 820, 840, 849, 856, 862, 871, 891, 917, 935, 943, 958, 964, 979, 992, 1000, 1013, 1014, 1027, 1043, 1058, 1063, 1088, 1095, 1126, 1127, 1133, 1147, 1163, 1207, 1215, 1218, 1225, 1249, 1255, 1268, 1274, 1278, 1280, 1285, 1303, 1318, 1334, 1336, 1349, 1354, 1370, 1373, 1375, 1384, 1394, 1404, 1424, 1451, 1454, 1459, 1467, 1468, 1471, 1473, 1475, 1482, 1488, 1492, 1494, 1505, 1508, 1519, 1618, 1640, 1694, 2956, 2968, 2972, 2990, 2997, 3002, 3020, 3021, 3022, 3026, 3030, 3035, 3066, 3066, 3078, 3079, 3091, 3093, 3097, 3113, 3122, 3136, 3144, 3154, 3174, 3176, 3203, 3222, 3514
Zero-point energy: 280.2 kcal/mol
Entropy at 298.15 K (vibrations below 60 cm^-1 counted as 60): 664.6 J/(mol K)
Rotational constants (GHz): 0.525, 0.120, 0.111

52
C18H29N3SSi
C -0.821 0.741 5.176
H 1.465 0.791 -4.967
H -2.171 -0.876 0.085
C 1.699 -0.206 4.887
H 2.677 0.391 -0.729
H 2.391 -2.899 -1.067
C 0.552 1.015 -4.417
H -1.403 -2.246 -2.009
C 1.646 -2.389 -1.685
N 0.819 0.844 -3.003
H -1.064 -2.294 -4.338
H -1.829 1.115 5.319
H -2.124 2.775 -0.869
C 2.136 -0.086 0.090
H -1.193 1.360 -2.738
C 0.057 -2.241 0.807
C -0.336 1.055 -2.121
C -1.727 1.191 0.501
H -2.767 0.278 -1.089
N -0.137 0.462 6.288
C 0.978 0.089 3.744
C -0.598 -1.453 -3.822
H 0.857 -2.859 1.221
H 0.157 3.094 -1.705
C -0.722 -0.269 -1.434
H -2.202 1.206 2.977
H 2.849 -0.731 0.611
H 0.793 1.961 -0.521
C -0.076 2.190 -1.136
C -1.285 2.446 -0.249
C -1.898 0.023 -0.471
H -1.077 3.243 0.466
H 1.391 -0.058 2.757
S -0.789 -0.074 -4.979
H 1.582 1.453 -2.738
H 0.997 -3.156 -2.106
H -0.383 -1.666 1.619
H 1.646 -0.225 7.039
C -0.320 0.582 3.885
H 2.176 -1.892 -2.497
C -1.307 -1.260 -2.478
H -2.328 -0.941 -2.711
C 1.103 -0.002 6.130
H 2.707 -0.591 4.827
H 0.216 2.022 -4.695
H -0.706 -2.922 0.422
H 1.795 0.680 0.781
Si 0.752 -1.170 -0.569
N -0.759 0.866 1.536
C -1.171 0.916 2.738
H -2.707 1.388 0.959
H 0.458 -1.673 -3.723

O=C(/C=C(\O)c1ccccc1)CCF, C11H11FO2

Frequencies (harmonic, cm-1): 28, 42, 76, 85, 93, 146, 170, 222, 248, 321, 355, 407, 432, 436, 494, 578, 615, 626, 692, 702, 728, 771, 798, 818, 854, 860, 946, 949, 975, 995, 1012, 1017, 1043, 1052, 1082, 1088, 1103, 1110, 1164, 1176, 1204, 1231, 1283, 1314, 1322, 1350, 1355, 1404, 1428, 1464, 1475, 1493, 1527, 1533, 1626, 1644, 1655, 1683, 3048, 3085, 3089, 3143, 3170, 3185, 3194, 3203, 3211, 3221, 3234
Zero-point energy: 124.5 kcal/mol
Entropy at 298.15 K (vibrations below 60 cm^-1 counted as 60): 474.5 J/(mol K)
Rotational constants (GHz): 2.182, 0.253, 0.228

25
C11H11FO2
C -0.511 2.094 0.126
C 2.191 -3.387 -0.752
H -1.102 0.124 0.839
C -1.621 2.771 0.890
F -2.685 4.807 1.404
H -0.853 -4.347 0.383
H 2.769 -1.354 -1.142
O 0.276 2.777 -0.548
C 0.759 -1.471 -0.414
C 1.985 -2.014 -0.805
C -0.262 -2.324 0.012
H -1.770 4.522 -0.365
H -1.227 -1.922 0.286
C 0.574 -0.011 -0.458
O 1.466 0.629 -1.202
C -0.408 0.661 0.214
H -2.576 2.343 0.578
H -0.708 4.724 1.036
H 1.241 1.594 -1.131
H -1.509 2.539 1.952
C -1.629 4.266 0.682
C 1.174 -4.230 -0.318
H 1.334 -5.298 -0.278
H 3.145 -3.797 -1.049
C -0.055 -3.695 0.059

Cc1cc(S(C)(=O)=O)no1, C5H7NO3S

Frequencies (harmonic, cm-1): 15, 97, 117, 141, 192, 234, 268, 320, 323, 378, 426, 514, 552, 634, 688, 692, 783, 807, 934, 965, 980, 1009, 1015, 1026, 1071, 1132, 1192, 1279, 1358, 1385, 1406, 1421, 1453, 1458, 1486, 1497, 1500, 1645, 3060, 3069, 3132, 3159, 3174, 3192, 3291
Zero-point energy: 77.9 kcal/mol
Entropy at 298.15 K (vibrations below 60 cm^-1 counted as 60): 412.7 J/(mol K)
Rotational constants (GHz): 2.900, 0.721, 0.656

17
C5H7NO3S
H -0.146 2.071 3.238
O 0.110 -2.458 -1.475
N 0.618 0.908 -0.481
C 0.285 1.079 3.111
S -0.547 -1.200 -1.652
C 0.192 0.652 1.696
H -0.944 -1.216 1.506
C -0.080 -0.178 -0.290
C 0.158 -0.368 -3.031
H -0.111 -0.980 -3.890
O -1.973 -1.146 -1.747
C -0.388 -0.405 1.075
O 0.796 1.445 0.787
H -0.276 0.624 -3.109
H 1.324 1.116 3.431
H -0.254 0.378 3.741
H 1.235 -0.322 -2.908

C=C(C)/C=C(/C1CC1)C(C)(C)C, C12H20

Frequencies (harmonic, cm-1): 60, 81, 82, 119, 152, 187, 199, 214, 232, 265, 282, 299, 332, 344, 365, 398, 407, 442, 497, 509, 566, 658, 663, 746, 790, 835, 852, 871, 878, 916, 920, 942, 949, 952, 960, 998, 1030, 1045, 1049, 1053, 1064, 1083, 1092, 1144, 1157, 1205, 1234, 1246, 1252, 1269, 1296, 1362, 1392, 1397, 1409, 1414, 1427, 1442, 1470, 1484, 1487, 1493, 1498, 1501, 1508, 1513, 1515, 1532, 1671, 1701, 3029, 3029, 3029, 3034, 3092, 3097, 3101, 3105, 3120, 3120, 3123, 3132, 3141, 3142, 3146, 3150, 3154, 3228, 3234, 3242
Zero-point energy: 181.3 kcal/mol
Entropy at 298.15 K (vibrations below 60 cm^-1 counted as 60): 479.8 J/(mol K)
Rotational constants (GHz): 1.139, 0.738, 0.567

32
C12H20
H -2.183 -1.273 -1.639
H 3.803 -0.285 -0.359
C -0.801 -1.873 -0.010
H -0.092 -2.547 -2.010
H -2.130 0.792 2.456
C -0.738 0.554 0.835
C 3.285 0.655 -0.160
H -2.837 -2.601 -0.574
H 3.127 0.709 0.918
H -1.169 -0.679 2.585
C 1.682 1.654 -1.770
H 2.379 2.459 -1.964
H -0.235 2.135 2.209
H -2.303 0.878 -0.641
H -0.928 -2.344 0.956
H 0.896 0.779 2.246
H -0.684 -3.885 -0.930
C 1.077 -0.466 -0.663
C 0.288 1.404 1.590
C 1.972 0.693 -0.889
C -1.556 1.456 -0.097
H -2.077 2.218 0.486
C -0.692 -2.831 -1.159
H 1.441 -1.380 -1.123
C -1.693 -0.027 1.885
C -0.075 -0.566 0.021
H 3.930 1.478 -0.464
H -0.912 1.956 -0.818
C -1.972 -2.070 -0.942
H 0.753 1.650 -2.322
H -2.505 -0.591 1.429
H 0.946 1.946 0.918

O=C1NC(=O)[C@H](c2ccccc2)[C@@H]1Cl, C10H8ClNO2

Frequencies (harmonic, cm-1): 37, 43, 77, 137, 145, 200, 225, 284, 297, 409, 418, 474, 532, 586, 625, 631, 643, 659, 691, 707, 732, 767, 779, 855, 884, 906, 930, 956, 986, 1008, 1020, 1046, 1054, 1106, 1175, 1186, 1206, 1218, 1228, 1236, 1295, 1321, 1342, 1360, 1374, 1381, 1489, 1538, 1635, 1656, 1813, 1854, 3022, 3152, 3166, 3186, 3195, 3204, 3212, 3625
Zero-point energy: 102.8 kcal/mol
Entropy at 298.15 K (vibrations below 60 cm^-1 counted as 60): 448.7 J/(mol K)
Rotational constants (GHz): 1.184, 0.439, 0.384

22
C10H8ClNO2
H 0.548 3.670 2.342
H 1.459 -1.014 -2.052
C -0.885 1.056 0.727
O -1.844 -1.918 0.835
C 0.416 -0.980 -1.759
H 2.563 2.279 1.967
O -0.228 -2.726 -3.355
C 0.466 2.723 1.829
Cl -0.301 0.457 -2.525
H -1.657 2.876 1.550
C 1.484 0.722 0.965
N -1.270 -2.517 -1.308
C -0.358 -2.183 -2.292
H 2.365 0.112 0.809
C 1.597 1.943 1.619
C -0.773 2.275 1.384
C 0.246 0.272 0.510
C -1.115 -1.826 -0.115
H -1.986 -3.214 -1.443
H -1.854 0.714 0.392
H 0.948 -1.696 0.160
C 0.180 -1.026 -0.241

CN[C@]12CCCC[C@H]1[C@H](N)NNCC2, C10H22N4

Frequencies (harmonic, cm-1): 30, 127, 148, 165, 178, 207, 232, 266, 292, 305, 318, 334, 362, 371, 408, 419, 451, 468, 501, 529, 548, 591, 602, 711, 793, 806, 825, 858, 866, 879, 907, 930, 941, 954, 977, 986, 1020, 1042, 1075, 1088, 1095, 1113, 1117, 1126, 1141, 1149, 1164, 1176, 1180, 1205, 1208, 1236, 1250, 1290, 1299, 1306, 1328, 1346, 1356, 1371, 1374, 1388, 1389, 1390, 1398, 1412, 1419, 1457, 1478, 1483, 1490, 1495, 1496, 1499, 1503, 1507, 1512, 1534, 1556, 1664, 2973, 2975, 3001, 3007, 3018, 3026, 3031, 3032, 3064, 3066, 3072, 3072, 3074, 3081, 3088, 3097, 3124, 3425, 3482, 3494, 3523, 3568
Zero-point energy: 209.7 kcal/mol
Entropy at 298.15 K (vibrations below 60 cm^-1 counted as 60): 463.6 J/(mol K)
Rotational constants (GHz): 0.829, 0.674, 0.528

36
C10H22N4
H 1.967 -0.449 0.179
C -0.023 -1.865 -1.125
H 0.896 1.279 2.445
N 0.648 -0.824 2.504
N -2.583 -1.622 1.013
C 1.430 0.432 0.530
C -1.146 -1.414 1.068
C 0.291 -1.408 -2.541
H -0.674 -2.394 1.145
H 2.369 0.308 2.441
C 1.120 -0.133 -2.514
H -1.036 3.538 0.905
H -0.647 -1.213 -3.071
H 2.047 1.295 0.263
H 0.896 -2.182 -0.623
H 0.785 -0.927 3.501
C -0.279 2.909 0.440
H -0.040 3.334 -0.540
H -1.654 1.531 -0.102
H 2.104 -0.342 -2.086
H 0.809 -2.196 -3.089
C 0.102 0.536 -0.239
H 1.293 0.236 -3.526
H -0.541 1.177 -2.185
H 0.617 2.965 1.056
C 1.353 0.363 2.046
H -0.682 -2.735 -1.142
N -0.776 1.538 0.404
N -0.766 -0.736 2.306
C -0.705 -0.782 -0.284
H -1.629 -0.519 -0.816
H -2.886 -2.016 1.895
H -1.021 0.246 2.215
C 0.411 0.941 -1.696
H 1.004 1.857 -1.697
H -3.053 -0.728 0.922